Relaxed molecules: calculated positions (Å); atoms in no particular order

22
C10H10FN
H -0.391 -1.365 -1.819
C -0.671 -0.576 -1.127
C 0.337 -0.240 -0.127
C 2.520 -0.698 0.845
H 1.003 1.845 2.478
N 3.343 0.619 2.708
C 1.152 1.050 1.760
H 3.017 1.059 3.551
F -4.505 1.056 -1.692
C -1.890 -0.023 -1.266
H -4.737 -0.226 -3.238
H -2.520 -1.228 -2.977
H -2.221 0.762 -0.601
H 3.437 -1.273 0.843
H 3.971 -0.141 2.909
C 0.173 0.778 0.822
H -0.732 1.370 0.829
C 1.533 -0.961 -0.094
C 2.339 0.310 1.791
H 1.692 -1.751 -0.820
C -4.033 0.073 -2.479
C -2.817 -0.441 -2.296

SMILES: Nc1ccc(/C=C/C=C\F)cc1

---

18
C8H8N2
C 1.093 -1.378 -0.442
H -0.862 -2.082 -0.449
C -2.220 0.007 0.478
C -0.803 2.236 1.063
H -2.830 -0.859 0.260
H -3.876 1.211 1.127
H 2.517 -0.881 -2.548
H 3.886 -1.605 -1.958
H 0.949 1.159 0.444
C -0.123 1.128 0.582
H -0.261 3.141 1.306
C 2.392 -1.440 -0.604
N 3.102 -1.011 -1.737
C -0.200 -1.248 -0.235
C -2.806 1.169 0.965
C -0.842 -0.028 0.278
H 3.010 -1.796 0.211
N -2.126 2.278 1.261

SMILES: NC=C=Cc1ccncc1